# Calculated acidities of NC1CCOC1=O (gas phase, 298.15 K, ±0.4 kcal/mol)

| ion formed | atom | deprotonation enthalpy (kcal/mol) |
| --- | --- | --- |
| N[C-]1CCOC1=O | C | 369.1 |
| [NH-]C1CCOC1=O | N | 379.7 |